Computed electron affinities of radicals (isolated molecules, 298.15 K, ±0.5 kcal/mol)

| radical | anion | electron affinity (kcal/mol) |
| --- | --- | --- |
| NC(=O)[C]1CC1C=COC(F)(F)F | NC(=O)[C-]1CC1C=COC(F)(F)F | 42.9 |
| NC(=O)C=CC1CC1[CH]C(=O)O | NC(=O)C=CC1CC1[CH-]C(=O)O | 47.4 |
| [NH]C(=O)C=CC1CC1N | [NH-]C(=O)C=CC1CC1N | 65.1 |
| [NH]C(=O)C=CC1CC1CC(=O)O | [NH-]C(=O)C=CC1CC1CC(=O)O | 66.9 |
| [NH]C(=O)C1CC1C=COC(F)(F)F | [NH-]C(=O)C1CC1C=COC(F)(F)F | 73.5 |
| NC(=O)C=CC1CC1CC([O])=O | NC(=O)C=CC1CC1CC(=O)[O-] | 92.8 |